Calculated reaction enthalpies from bond strengths (isolated molecules, 298.15 K, bond dissociation enthalpies in kJ/mol, from a machine-learned potential, ±2 kJ/mol)

CC(=O)ON=CP(C)C + BrBr -> CP(C)C=NOC(=O)CBr + Br
Broken: C-H in CC(=O)ON=CP(C)C 412, Br-Br in BrBr 192
Formed: C-Br in CP(C)C=NOC(=O)CBr 264, H-Br in Br 365
ΔH = 604 - 629 = -25 kJ/mol

CC=NOC(=O)CO + S -> OCS + CC=NOC=O
Broken: C-C in CC=NOC(=O)CO 372, S-H in S 380
Formed: C-S in OCS 305, C-H in CC=NOC=O 412
ΔH = 752 - 717 = 35 kJ/mol